Proton affinities, computed (isolated molecules, 298.15 K, ±1.8 kJ/mol)

COCC1CCC1

ion formed: atom, proton affinity (kJ/mol)
C[OH+]CC1CCC1: O, 819.9

CP(C)C1CCC1

C[PH+](C)C1CCC1: P, 972.1

CS(=O)(=O)C1CCC1F

CS(=O)(=[OH+])C1CCC1F: O, 814.6

CS(=O)C1CCC1

CS(=[OH+])C1CCC1: O, 900.8

CSC1CCC1C1CC1

C[SH+]C1CCC1C1CC1: S, 863.8